## Tautomeric equilibria, calculated (isolated molecules, 298.15 K, ±1.7 kJ/mol)

tautomer A                    tautomer B                   ΔH (A to B) (kJ/mol)  ΔG (A to B) (kJ/mol)
Sc1cc(C2CC2)[nH]n1            Sc1cc(C2CC2)n[nH]1           -3.8                  -2.6
S=c1cc(C2CC2)[nH][nH]1        Sc1cc(C2CC2)n[nH]1           -46.4                 -48.2
SC1=NN=C(C2CC2)C1             Sc1cc(C2CC2)n[nH]1           -65.4                 -65.5
S=C1CC(C2CC2)=NN1             Sc1cc(C2CC2)n[nH]1           -26.8                 -27.9
S=C1CC(Cc2ccccc2)=NN1         Sc1cc(Cc2ccccc2)n[nH]1       -25.4                 -26.8
SC1=NN=C(Cc2ccccc2)C1         Sc1cc(Cc2ccccc2)n[nH]1       -64.9                 -65.2
S=c1cc(Cc2ccccc2)[nH][nH]1    Sc1cc(Cc2ccccc2)n[nH]1       -42.6                 -45.3
Sc1cc(Cc2ccccc2)[nH]n1        Sc1cc(Cc2ccccc2)n[nH]1       0.5                   0.9
SC1=NN=CC1                    Sc1ccn[nH]1                  -74.3                 -74.4
S=C1CC=NN1                    Sc1ccn[nH]1                  -35.0                 -36.1
Sc1cc[nH]n1                   Sc1ccn[nH]1                  0.2                   0.7
S=c1cc[nH][nH]1               Sc1ccn[nH]1                  -52.0                 -54.2
[SiH3]C1=CC(=C2C=CNC=C2)N=N1  [SiH3]c1cc(-c2ccncc2)[nH]n1  -106.1                -107.2
[SiH3]c1cc(-c2ccncc2)n[nH]1   [SiH3]c1cc(-c2ccncc2)[nH]n1  10.3                  10.0